**Isomers (computed, gas phase, 298.15 K)**

C17H35N3OS (±1.3 kJ/mol)

| isomer | ΔH relative to the lowest isomer listed (kJ/mol) |
| --- | --- |
| CC(C)([C@@H](CN)S[C@H]1CC[C@H]2CCCCC[C@H]2C1)[C@H](N)NO | 31 |
| CC(C)([C@H](N)NO)[C@H](CN)S[C@@H]1CC[C@H]2CCCCC[C@H]2C1 | 18 |
| CC(C)([C@H](N)NO)[C@H](CN)S[C@H]1CC[C@@H]2CCCCC[C@H]2C1 | 13 |
| CC(C)([C@H](N)NO)[C@H](CN)S[C@@H]1CC[C@H]2CCCCC[C@@H]2C1 | 0 |

C10H14N2 (±0.9 kJ/mol)

| isomer | ΔH relative to the lowest isomer listed (kJ/mol) |
| --- | --- |
| CN(C)c1cccc(/C=C/N)c1 | 3 |
| CN(C)c1cccc(/C=C\N)c1 | 0 |

C7H13F (±0.8 kJ/mol)

| isomer | ΔH relative to the lowest isomer listed (kJ/mol) |
| --- | --- |
| CC(C)(C)/C=C\CF | 20 |
| CC(C)(C)/C=C/CF | 0 |

C13H19N3O2 (±3 kJ/mol)

| isomer | ΔH relative to the lowest isomer listed (kJ/mol) |
| --- | --- |
| CCC#Cc1cc(CCO)n(C(=O)CN(C)C)n1 | 234 |
| O=C([C@H]1CCc2nnoc2CC1)[C@H]1CCCNC1 | 145 |
| c1ncc(OC[C@H]2CCC[C@H]3CNC[C@H]3O2)cn1 | 112 |
| O=C(O)[C@H](Cc1cccnn1)[C@@H]1CCCNCC1 | 62 |
| O=C(Oc1cc[nH]c1)[C@H]1CN[C@H]2CNCC[C@@H]2C1 | 15 |
| O=C(N[C@H]1CC[C@@H]2CCN[C@@H]2CC1)c1cnco1 | 0 |

C5H7NO4 (±1.9 kJ/mol)

| isomer | ΔH relative to the lowest isomer listed (kJ/mol) |
| --- | --- |
| O=C[C@H]1CO[C@H](ON=O)C1 | 413 |
| O=N[C@H](CC(=O)O)[C@H]1CO1 | 403 |
| O=C(O)C/C=C/C[N+](=O)[O-] | 368 |
| O=CC[C@H](CC(=O)O)N=O | 311 |
| N#C[C@H](O)C(=O)OCCO | 176 |
| O=C(O)/C=N/C(=O)CCO | 133 |
| N[C@H]1C[C@H](C(=O)O)OC1=O | 50 |
| NC(=O)[C@H]1C[C@@H](O)OC1=O | 0 |

C12H21NO (±1 kJ/mol)

| isomer | ΔH relative to the lowest isomer listed (kJ/mol) |
| --- | --- |
| C1CC[C@]23OCCC[C@@H]2CNC[C@H]3C1 | 61 |
| C1CC[C@]23OCCC[C@@H]2CNC[C@@H]3C1 | 25 |
| C1CC[C@]23OCCC[C@H]2CNC[C@@H]3C1 | 9 |
| C1CC[C@@]23OCCC[C@@H]2CNC[C@@H]3C1 | 0 |

C8H11F6NO (±3 kJ/mol)

| isomer | ΔH relative to the lowest isomer listed (kJ/mol) |
| --- | --- |
| CN(COC(F)(F)F)[C@H]1CC[C@@H]1C(F)(F)F | 80 |
| FC(F)(F)O[C@H]1CCCCN(C(F)(F)F)C1 | 0 |

C7H11Cl (±1.5 kJ/mol)

| isomer | ΔH relative to the lowest isomer listed (kJ/mol) |
| --- | --- |
| Cl[C@H]1CC[C@@H]1C1CC1 | 99 |
| C=CC[C@H]1CC[C@@H]1Cl | 74 |
| C=C[C@H]1CC[C@H](Cl)C1 | 0 |